Bond dissociation enthalpy by substituent, calculated (gas phase, 298.15 K, from a machine-learned potential, ±0.5 kcal/mol)

substituent	molecule	product	bond dissociation enthalpy (kcal/mol)
2-thienyl	OCCC1=CC1c1cccs1	OCCC1=[C]C1c1cccs1 + [H]	104.7
2-furyl	OCCC1=CC1c1ccco1	OCCC1=[C]C1c1ccco1 + [H]	105.0
H	OCCC1=CC1	OCCC1=[C]C1 + [H]	108.1
propargyl	C#CCC1C=C1CCO	C#CCC1[C]=C1CCO + [H]	108.2
cyanomethyl	N#CCC1C=C1CCO	N#CCC1[C]=C1CCO + [H]	108.8
trifluoromethyl	OCCC1=CC1C(F)(F)F	OCCC1=[C]C1C(F)(F)F + [H]	111.6
nitro	O=[N+]([O-])C1C=C1CCO	O=[N+]([O-])C1[C]=C1CCO + [H]	112.4

substituent	molecule	product	bond dissociation enthalpy (kcal/mol)
ethyl	CCCC(=O)OCC(C)(C)C	CCCC(=O)O[CH]C(C)(C)C + [H]	98.8
isopropyl	CC(C)CC(=O)OCC(C)(C)C	CC(C)CC(=O)O[CH]C(C)(C)C + [H]	98.9
ethynyl	C#CCC(=O)OCC(C)(C)C	C#CCC(=O)O[CH]C(C)(C)C + [H]	99.0
bromo	CC(C)(C)COC(=O)CBr	CC(C)(C)[CH]OC(=O)CBr + [H]	99.1
trifluoromethyl	CC(C)(C)COC(=O)CC(F)(F)F	CC(C)(C)[CH]OC(=O)CC(F)(F)F + [H]	99.2
carbamoyl	CC(C)(C)COC(=O)CC(N)=O	CC(C)(C)[CH]OC(=O)CC(N)=O + [H]	99.2
hydroxy	CC(C)(C)COC(=O)CO	CC(C)(C)[CH]OC(=O)CO + [H]	99.3
phosphonooxy	CC(C)(C)COC(=O)COP(=O)(O)O	CC(C)(C)[CH]OC(=O)COP(=O)(O)O + [H]	101.9

substituent	molecule	product	bond dissociation enthalpy (kcal/mol)
vinyl	C=CCNc1cccc(SC)c1	[CH2]C=C + CSc1cccc([NH])c1	57.4
ethynyl	C#CCNc1cccc(SC)c1	C#C[CH2] + CSc1cccc([NH])c1	59.5
dimethylamino	CSc1cccc(NCN(C)C)c1	CSc1cccc([NH])c1 + [CH2]N(C)C	67.3
H	CNc1cccc(SC)c1	[CH3] + CSc1cccc([NH])c1	70.9
carbamoyl	CSc1cccc(NCC(N)=O)c1	CSc1cccc([NH])c1 + [CH2]C(N)=O	71.9
tert-butyl	CSc1cccc(NCC(C)(C)C)c1	CSc1cccc([NH])c1 + [CH2]C(C)(C)C	73.4
aminomethyl	CSc1cccc(NCCN)c1	CSc1cccc([NH])c1 + [CH2]CN	75.0
methylsulfonyl	CSc1cccc(NCS(C)(=O)=O)c1	CSc1cccc([NH])c1 + [CH2]S(C)(=O)=O	76.4